**Conformers of CC[C@]1(S(=O)(=O)Nc2nc[nH]n2)CC[C@@H](C(F)F)C[C@@H]1C(F)F, computed (isolated molecules, atoms numbered as in the SMILES, hydrogens last, machine-learned potential, ±0.1 kcal/mol)**

conformer: shape | ΔE (kcal/mol)
- 1: C1-C2-C3-S4 75°; C2-C3-S4-O5 -72°; C3-S4-N7-C8 -106°; S4-N7-C8-N9 52°; C14-C15-C16-F17 -172°; C2 on C3 axial; S4 on C3 equatorial; C16 on C15 axial; C21 on C20 equatorial | 0.00
- 2: C1-C2-C3-S4 -53°; C2-C3-S4-O5 -160°; C3-S4-N7-C8 -109°; S4-N7-C8-N9 60°; C14-C15-C16-F17 -60°; C2 on C3 equatorial; S4 on C3 axial; C16 on C15 equatorial; C21 on C20 axial | 1.98
- 3: C1-C2-C3-S4 -59°; C2-C3-S4-O5 -38°; C3-S4-N7-C8 108°; S4-N7-C8-N9 128°; C14-C15-C16-F17 -60°; C2 on C3 equatorial; S4 on C3 axial; C16 on C15 equatorial; C21 on C20 axial | 2.53
- 4: C1-C2-C3-S4 61°; C2-C3-S4-O5 172°; C3-S4-N7-C8 -109°; S4-N7-C8-N9 65°; C14-C15-C16-F17 58°; C2 on C3 equatorial; S4 on C3 axial; C16 on C15 equatorial; C21 on C20 axial | 2.98
- 5: C1-C2-C3-S4 68°; C2-C3-S4-O5 -58°; C3-S4-N7-C8 -109°; S4-N7-C8-N9 65°; C14-C15-C16-F17 64°; C2 on C3 equatorial; S4 on C3 axial; C16 on C15 equatorial; C21 on C20 axial | 3.18